A relaxed molecule: computed positions (Å); atoms in the order of the SMILES, hydrogens last

N[C@H]1C=CCC[C@@H]1c1ccc([N+](=O)[O-])cc1:

{"atoms": ["N", "C", "C", "C", "C", "C", "C", "C", "C", "C", "C", "N", "O", "O", "C", "C", "H", "H", "H", "H", "H", "H", "H", "H", "H", "H", "H", "H", "H", "H"],
 "positions": [[-0.36, 2.0, -1.72], [0.14, 1.87, -0.36], [-0.1, 3.17, 0.36], [-0.46, 3.25, 1.65], [-0.63, 2.06, 2.54], [-0.05, 0.8, 1.91], [-0.46, 0.7, 0.44], [-0.09, -0.63, -0.17], [1.24, -1.05, -0.22], [1.59, -2.27, -0.77], [0.58, -3.08, -1.28], [0.94, -4.38, -1.86], [2.13, -4.68, -1.88], [0.04, -5.08, -2.29], [-0.75, -2.71, -1.24], [-1.07, -1.48, -0.69], [-1.36, 2.18, -1.71], [-0.23, 1.13, -2.23], [1.22, 1.71, -0.44], [0.02, 4.06, -0.24], [-0.64, 4.23, 2.08], [-0.15, 2.25, 3.5], [-1.69, 1.92, 2.75], [-0.36, -0.09, 2.45], [1.05, 0.84, 1.96], [-1.55, 0.8, 0.39], [2.02, -0.41, 0.18], [2.62, -2.6, -0.82], [-1.5, -3.37, -1.65], [-2.11, -1.17, -0.65]]}

Bonds of each atom but hydrogen, with their lengths:
N1: C2 1.45, H17 1.02, H18 1.02
C2: N1 1.45, C3 1.51, C7 1.54, H19 1.09
C3: C2 1.51, C4 1.34, H20 1.08
C4: C3 1.34, C5 1.50, H21 1.09
C5: C4 1.50, C6 1.52, H22 1.09, H23 1.09
C6: C5 1.52, C7 1.53, H24 1.09, H25 1.10
C7: C2 1.54, C6 1.53, C8 1.51, H26 1.10
C8: C7 1.51, C9 1.40, C16 1.40
C9: C8 1.40, C10 1.38, H27 1.09
C10: C9 1.38, C11 1.39, H28 1.08
C11: C10 1.39, N12 1.47, C15 1.38
N12: C11 1.47, O13 1.23, O14 1.22
O13: N12 1.23
O14: N12 1.22
C15: C11 1.38, C16 1.38, H29 1.08
C16: C8 1.40, C15 1.38, H30 1.09